Computed tautomeric equilibria (isolated molecules, 298.15 K, ±0.9 to 3 kJ/mol)

tautomer A: tautomer B; ΔH (A to B) (kJ/mol); ΔG (A to B) (kJ/mol)
- O=C1C=CC(=O)C(=S)C1: O=C1C=CC(=O)C(S)=C1; -49; -48
- O=C1C=CC(O)=CC1=S: O=C1C=CC(=O)C(S)=C1; -47; -47
- COC(O)=CC(N)=CO: COC(=O)CC(N)C=O; -108; -110
- COC(=O)CC(=N)CO: COC(=O)CC(N)C=O; -18; -17
- COC(O)=CC(=N)CO: COC(=O)CC(N)C=O; -58; -63
- COC(=O)CC(N)=CO: COC(=O)CC(N)C=O; -20; -17
- CC(C)(C)N1CC(Cc2ccccc2)C=C1O: CC(C)(C)N1CC(Cc2ccccc2)CC1=O; -119; -118
- CSc1c[nH]nc1C(F)OC1(CCO)COC(Cl)C1: CSc1cn[nH]c1C(F)OC1(CCO)COC(Cl)C1; -12; -8
- C=C(O)OC(COC)OC(=C)O: COCC(OC(C)=O)OC(C)=O; -216; -225
- C=C(O)OC(COC)OC(C)=O: COCC(OC(C)=O)OC(C)=O; -106; -108
- C[Si](C)(C)C1NC(O)=C1[SiH3]: C[Si](C)(C)C1NC(=O)C1[SiH3]; -105; -106
- C[Si](C)(C)C1N=C(O)C1[SiH3]: C[Si](C)(C)C1NC(=O)C1[SiH3]; -61; -63
- C=C(O)OCCc1ccc(C#N)cc1: CC(=O)OCCc1ccc(C#N)cc1; -110; -112
- C=C(O)[SiH3]: CC(=O)[SiH3]; -24; -29